Electron affinities of radicals (calculated, gas phase, 298.15 K, from a machine-learned potential, ±2 kJ/mol)

| radical | anion | electron affinity (kJ/mol) |
| --- | --- | --- |
| [NH]CC1CCC(c2ccccc2)CC1 | [NH-]CC1CCC(c2ccccc2)CC1 | 82.6 |
| [NH]CC1CCCCC1 | [NH-]CC1CCCCC1 | 72.5 |